## Bond dissociation enthalpies (calculated, isolated molecules, 298.15 K, ±2 kJ/mol)

### CCc1ccc2ccc(CO)nc2c1

| bond | radicals formed | bond dissociation enthalpy (kJ/mol) |
| --- | --- | --- |
| C-C | [CH3] (methyl radical) + [CH2]c1ccc2ccc(CO)nc2c1 | 322.6 |
| C-C | [CH2]C (ethyl radical) + OCc1ccc2cc[c]cc2n1 | 430.4 |
| C-C | CCc1ccc2cc[c]nc2c1 + [CH2]O | 408.1 |
| C-O | [CH2]c1ccc2ccc(CC)cc2n1 + [OH] (hydroxyl radical) | 356.0 |
| C-H | [CH2]Cc1ccc2ccc(CO)nc2c1 + [H] (hydrogen atom) | 425.2 |
| C-H | C[CH]c1ccc2ccc(CO)nc2c1 + [H] (hydrogen atom) | 361.9 |
| C-H | CCc1[c]cc2ccc(CO)nc2c1 + [H] (hydrogen atom) | 472.3 |
| C-H | CCc1c[c]c2ccc(CO)nc2c1 + [H] (hydrogen atom) | 472.2 |
| C-H | CCc1ccc2[c]cc(CO)nc2c1 + [H] (hydrogen atom) | 470.9 |
| C-H | CCc1ccc2c[c]c(CO)nc2c1 + [H] (hydrogen atom) | 474.7 |
| C-H | CCc1ccc2ccc([CH]O)nc2c1 + [H] (hydrogen atom) | 330.8 |
| O-H | CCc1ccc2ccc(C[O])nc2c1 + [H] (hydrogen atom) | 448.8 |
| C-H | CCc1[c]c2nc(CO)ccc2cc1 + [H] (hydrogen atom) | 480.3 |

### CC(C)CC=Cc1cccc(C(C)(C)C)c1

| bond | radicals formed | bond dissociation enthalpy (kJ/mol) |
| --- | --- | --- |
| C-C | [CH3] (methyl radical) + C[CH]CC=Cc1cccc(C(C)(C)C)c1 | 371.8 |
| C-C | C[CH]C (isopropyl radical) + [CH2]C=Cc1cccc(C(C)(C)C)c1 | 289.0 |
| C-C | [CH2]C(C)C + [CH]=Cc1cccc(C(C)(C)C)c1 | 428.1 |
| C-C | [CH]=CCC(C)C + CC(C)(C)c1c[c]ccc1 | 487.8 |
| C-C | CC(C)CC=Cc1c[c]ccc1 + C[C](C)C (tert-butyl radical) | 410.7 |
| C-C | C[C](C)c1cccc(C=CCC(C)C)c1 + [CH3] (methyl radical) | 317.7 |
| C-H | [CH2]C(C)CC=Cc1cccc(C(C)(C)C)c1 + [H] (hydrogen atom) | 425.7 |
| C-H | C[C](C)CC=Cc1cccc(C(C)(C)C)c1 + [H] (hydrogen atom) | 407.3 |
| C-H | CC(C)[CH]C=Cc1cccc(C(C)(C)C)c1 + [H] (hydrogen atom) | 341.0 |
| C-H | CC(C)C[C]=Cc1cccc(C(C)(C)C)c1 + [H] (hydrogen atom) | 450.2 |
| C-H | CC(C)CC=[C]c1cccc(C(C)(C)C)c1 + [H] (hydrogen atom) | 435.5 |
| C-H | CC(C)CC=Cc1[c]ccc(C(C)(C)C)c1 + [H] (hydrogen atom) | 469.8 |
| C-H | CC(C)CC=Cc1c[c]cc(C(C)(C)C)c1 + [H] (hydrogen atom) | 469.3 |
| C-H | CC(C)CC=Cc1cc[c]c(C(C)(C)C)c1 + [H] (hydrogen atom) | 467.0 |
| C-H | [CH2]C(C)(C)c1cccc(C=CCC(C)C)c1 + [H] (hydrogen atom) | 427.9 |
| C-H | CC(C)CC=Cc1[c]c(C(C)(C)C)ccc1 + [H] (hydrogen atom) | 462.2 |

### NC(=O)CC#CCC=O

| bond | radicals formed | bond dissociation enthalpy (kJ/mol) |
| --- | --- | --- |
| C-N | [NH2] (amino radical) + O=[C]CC#CCC=O | 433.4 |
| C-C | N[C]=O + [CH2]C#CCC=O | 330.8 |
| C-C | [CH2]C(N)=O + [C]#CCC=O | 521.9 |
| C-C | [C]#CCC(N)=O + [CH2]C=O | 498.3 |
| C-C | [CH2]C#CCC(N)=O + [CH]=O (formyl radical) | 306.9 |
| N-H | [NH]C(=O)CC#CCC=O + [H] (hydrogen atom) | 489.7 |
| C-H | NC(=O)[CH]C#CCC=O + [H] (hydrogen atom) | 363.2 |
| C-H | NC(=O)CC#C[CH]C=O + [H] (hydrogen atom) | 347.3 |
| C-H | NC(=O)CC#CC[C]=O + [H] (hydrogen atom) | 380.0 |